Calculated electron affinities of radicals (gas phase, 298.15 K, from a machine-learned potential, ±2 kJ/mol)

{"radical": "CN(C)C1CCCC(C[O])O1", "anion": "CN(C)C1CCCC(C[O-])O1", "electron_affinity_kj_per_mol": 192.3}
{"radical": "CN(C)C1CCCC([O])O1", "anion": "CN(C)C1CCCC([O-])O1", "electron_affinity_kj_per_mol": 238.5}